Calculated proton affinities (isolated molecules, 298.15 K, ±0.5 kcal/mol)

**FC(F)(F)c1nccs1**

ion formed           atom  proton affinity (kcal/mol)
FC(F)(F)c1[nH+]ccs1  N     206.0

**COC(=O)C1NC(=O)C1F**

ion formed              atom  proton affinity (kcal/mol)
COC(=O)C1NC(=[OH+])C1F  O     197.9
COC(=[OH+])C1NC(=O)C1F  O     193.3
C[OH+]C(=O)C1NC(=O)C1F  O     173.6

**O=C(CCc1ccccc1)c1ccccc1**

ion formed                   atom  proton affinity (kcal/mol)
[OH+]=C(CCc1ccccc1)c1ccccc1  O     213.1